Bond lengths and angles, calculated (isolated molecules, atoms numbered as in the SMILES, hydrogens last)

COB(O)[C@H]1S[C@]1(C(=O)OC)[C@@](C)(F)Cl

bond	length (Å)
C1-O2	1.424
O2-B3	1.351
B3-O4	1.359
B3-C5	1.590
C5-S6	1.831
S6-C7	1.810
C7-C8	1.510
C8=O9	1.207
C8-O10	1.325
O10-C11	1.435
C7-C12	1.522
C12-C13	1.508
C12-F14	1.365
C12-Cl15	1.797
C7-C5	1.485
C1-H16	1.085
C1-H17	1.088
C1-H18	1.089
O4-H19	0.960
C5-H20	1.083
C11-H21	1.087
C11-H22	1.086
C11-H23	1.083
C13-H24	1.087
C13-H25	1.085
C13-H26	1.088

angle	value (degrees)
C1-O2-B3	118.9
O2-B3-O4	121.0
O2-B3-C5	115.4
O4-B3-C5	123.1
B3-C5-S6	118.1
B3-C5-C7	121.4
S6-C5-C7	65.2
C5-S6-C7	48.2
S6-C7-C8	112.7
S6-C7-C12	116.4
S6-C7-C5	66.6
C8-C7-C12	116.8
C8-C7-C5	114.4
C12-C7-C5	120.1

COB(O)[C@H]1S[C@@]1(C(=O)OC)[C@](C)(F)Cl

bond	length (Å)
C1-O2	1.416
O2-B3	1.353
B3-O4	1.367
B3-C5	1.575
C5-S6	1.814
S6-C7	1.801
C7-C8	1.512
C8=O9	1.203
C8-O10	1.335
O10-C11	1.434
C7-C12	1.526
C12-C13	1.510
C12-F14	1.378
C12-Cl15	1.779
C7-C5	1.495
C1-H16	1.091
C1-H17	1.085
C1-H18	1.092
O4-H19	0.958
C5-H20	1.086
C11-H21	1.084
C11-H22	1.086
C11-H23	1.087
C13-H24	1.087
C13-H25	1.089
C13-H26	1.086

angle	value (degrees)
C1-O2-B3	120.5
O2-B3-O4	124.7
O2-B3-C5	119.3
O4-B3-C5	115.8
B3-C5-S6	120.2
B3-C5-C7	122.9
S6-C5-C7	65.1
C5-S6-C7	48.8
S6-C7-C8	112.7
S6-C7-C12	117.5
S6-C7-C5	66.0
C8-C7-C12	117.9
C8-C7-C5	114.0
C12-C7-C5	118.2

COB(O)/C=C(/c1nnn[nH]1)C(C)(C)C

bond	length (Å)
C1-O2	1.426
O2-B3	1.351
B3-O4	1.369
B3-C5	1.572
C5=C6	1.347
C6-C7	1.476
C7:N8	1.319
N8:N9	1.359
N9:N10	1.288
N10:N11	1.342
C6-C12	1.524
C12-C13	1.535
C12-C14	1.533
C12-C15	1.525
N11:C7	1.346
C1-H16	1.085
C1-H17	1.089
C1-H18	1.088
O4-H19	0.957
C5-H20	1.090
N11-H21	1.004
C13-H22	1.087
C13-H23	1.091
C13-H24	1.090
C14-H25	1.092
C14-H26	1.088
C14-H27	1.090
C15-H28	1.090
C15-H29	1.090
C15-H30	1.090

angle	value (degrees)
C1-O2-B3	119.3
O2-B3-O4	118.7
O2-B3-C5	118.7
O4-B3-C5	122.3
B3-C5-C6	131.6
C5-C6-C7	116.9
C5-C6-C12	126.6
C7-C6-C12	116.5
C6-C7-N8	129.0
C6-C7-N11	123.9
N8-C7-N11	107.1
C7-N8-N9	106.4
N8-N9-N10	111.1
N9-N10-N11	105.9

COB(O)/C=C(\c1nnn[nH]1)C(C)(C)C

bond	length (Å)
C1-O2	1.423
O2-B3	1.360
B3-O4	1.352
B3-C5	1.577
C5=C6	1.345
C6-C7	1.477
C7:N8	1.321
N8:N9	1.359
N9:N10	1.284
N10:N11	1.345
C6-C12	1.530
C12-C13	1.534
C12-C14	1.526
C12-C15	1.537
N11:C7	1.344
C1-H16	1.088
C1-H17	1.089
C1-H18	1.086
O4-H19	0.969
C5-H20	1.084
N11-H21	1.004
C13-H22	1.090
C13-H23	1.090
C13-H24	1.090
C14-H25	1.090
C14-H26	1.090
C14-H27	1.089
C15-H28	1.090
C15-H29	1.090
C15-H30	1.090

angle	value (degrees)
C1-O2-B3	118.8
O2-B3-O4	119.5
O2-B3-C5	113.8
O4-B3-C5	126.6
B3-C5-C6	131.1
C5-C6-C7	119.3
C5-C6-C12	124.4
C7-C6-C12	116.2
C6-C7-N8	126.6
C6-C7-N11	126.6
N8-C7-N11	106.8
C7-N8-N9	106.8
N8-N9-N10	110.8
N9-N10-N11	106.0